## Reaction enthalpies from bond strengths (calculated, isolated molecules, 298.15 K, bond dissociation enthalpies in kJ/mol, ±2 kJ/mol)

COc1ccc(C(N)CCCl)cc1 + ClCl -> Cl + COc1ccc(C(N)C(Cl)CCl)cc1; broken H-C in COc1ccc(C(N)CCCl)cc1 418, Cl-Cl in ClCl 242; formed H-Cl in Cl 431, C-Cl in COc1ccc(C(N)C(Cl)CCl)cc1 355; ΔH 660 - 786 = -126 kJ/mol

CS(=O)(=O)CC(N)CC#N + N -> CS(=O)(=O)CC(N)N + CC#N; broken C-C in CS(=O)(=O)CC(N)CC#N 304, N-H in N 449; formed C-N in CS(=O)(=O)CC(N)N 330, C-H in CC#N 403; ΔH 753 - 733 = 20 kJ/mol